Reaction enthalpies from bond strengths, calculated (isolated molecules, 298.15 K, bond dissociation enthalpies in kJ/mol, machine-learned potential, ±3 kJ/mol)

O=c1cc(Cc2ccccc2)oc2ccccc12 + water (O) → benzyl alcohol (OCc1ccccc1) + O=c1ccoc2ccccc12
Broken: C-C in O=c1cc(Cc2ccccc2)oc2ccccc12 394, O-H in water (O) 496
Formed: C-O in benzyl alcohol (OCc1ccccc1) 340, C-H in O=c1ccoc2ccccc12 471
ΔH = 890 - 811 = 79 kJ/mol